Enthalpies of isomers, computed (isolated molecules, 298.15 K):

C9H8FNO3 (±0.2 kcal/mol):

isomer	ΔH relative to the lowest isomer listed (kcal/mol)
O=[N+]([O-])C/C(O)=C/c1ccc(F)cc1	0.0
O=[N+]([O-])C/C(O)=C\c1ccc(F)cc1	2.1

C14H19FN4O3 (±0.3 kcal/mol):

isomer	ΔH relative to the lowest isomer listed (kcal/mol)
C[C@]12C[C@@H](C=O)CC[C@H]1[C@](N)(F)N[C@H]2C(=O)Oc1ccn[nH]1	0.0
C[C@]12C[C@H](C=O)CC[C@H]1[C@@](N)(F)N[C@@H]2C(=O)Oc1ccn[nH]1	0.1
C[C@]12C[C@@H](C=O)CC[C@@H]1[C@@](N)(F)N[C@H]2C(=O)Oc1ccn[nH]1	2.1
C[C@]12C[C@H](C=O)CC[C@@H]1[C@](N)(F)N[C@H]2C(=O)Oc1ccn[nH]1	3.4

C8H11F5S (±0.2 kcal/mol):

isomer	ΔH relative to the lowest isomer listed (kcal/mol)
CS[C@@H]1C[C@H](C(F)(F)F)[C@@H](C(F)F)C1	0.0
CS[C@H]1C[C@H](C(F)(F)F)[C@@H](C(F)F)C1	0.2
CS[C@H]1C[C@H](C(F)F)[C@H](C(F)(F)F)C1	2.6
CS[C@H]1C[C@@H](C(F)F)[C@@H](C(F)(F)F)C1	3.6

C8H14F3NO2S (±0.2 kcal/mol):

isomer	ΔH relative to the lowest isomer listed (kcal/mol)
C[C@H]1C[C@@H](CN)S[C@H](F)[C@]1(O)C(O)(F)F	0.0
C[C@H]1C[C@H](CN)S[C@H](F)[C@@]1(O)C(O)(F)F	2.1
C[C@H]1C[C@H](CN)S[C@H](F)[C@]1(O)C(O)(F)F	2.3
C[C@H]1C[C@H](CN)S[C@@H](F)[C@@]1(O)C(O)(F)F	5.4

C6H10O3Si (±0.2 kcal/mol):

isomer	ΔH relative to the lowest isomer listed (kcal/mol)
COC(=O)[C@H](C=O)/C=C/[SiH3]	0.0
COC(=O)[C@H](C=O)/C=C\[SiH3]	1.2

C8H12O2 (±0.2 kcal/mol):

isomer	ΔH relative to the lowest isomer listed (kcal/mol)
O=C[C@H]1CCCC[C@@H]1C=O	0.0
O=C[C@H]1CCCC[C@H]1C=O	1.7

C9H14O5 (±0.6 kcal/mol):

isomer	ΔH relative to the lowest isomer listed (kcal/mol)
CC(C)(C)CC(=O)OC(=O)CC(=O)O	0.0
CC(=O)CC[C@H](C)OC(=O)CC(=O)O	2.2
CC(=O)C[C@H](C)OC(=O)COC(C)=O	12.7
O=C(O)CCOC(=O)OCC1CCC1	26.3
C[C@H](CCC(=O)O)OC(=O)C[C@@H]1CO1	28.4
CC(=O)OCC(=O)O[C@H](C)C[C@@H]1CO1	41.3

C4H6O4S (±0.4 kcal/mol):

isomer	ΔH relative to the lowest isomer listed (kcal/mol)
O=CCOC(=O)OCS	0.0
CS(=O)(=O)/C=C/C(=O)O	3.9
C[S@](=O)CC(=O)C(=O)O	6.7
CS(=O)(=O)[C@H]1COC1=O	12.7
CS(=O)(=O)C(=O)CC=O	18.6
CC(=O)C(=O)S(C)(=O)=O	19.4
C#CCCOS(=O)(=O)O	35.7
C#CCOS(=O)(=O)OC	49.5